## Bond dissociation enthalpies (calculated, gas phase, 298.15 K, from a machine-learned potential, ±0.02 eV)

### COC(=O)C1CCCC1C1CC1

bond: radicals formed; bond dissociation enthalpy (eV)
C-O: [CH3] + [O]C(=O)C1CCCC1C1CC1; 3.790
C-H: COC(=O)[C]1CCCC1C1CC1 + [H]; 3.904
C-C: CO[C]=O + [CH]1CCCC1C1CC1; 3.974
C-H: COC(=O)C1CCC[C]1C1CC1 + [H]; 4.063
C-H: COC(=O)C1C[CH]CC1C1CC1 + [H]; 4.182
C-C: COC(=O)C1[CH]CCC1 + [CH]1CC1; 4.184
C-H: COC(=O)C1CC[CH]C1C1CC1 + [H]; 4.201
C-H: COC(=O)C1[CH]CCC1C1CC1 + [H]; 4.210
C-H: [CH2]OC(=O)C1CCCC1C1CC1 + [H]; 4.305
C-O: C[O] + O=[C]C1CCCC1C1CC1; 4.361
C-H: COC(=O)C1CCCC1[C]1CC1 + [H]; 4.629
C-H: COC(=O)C1CCCC1C1[CH]C1 + [H]; 4.726

### CC(=O)NCC=CN

C-N: CC([NH])=O + [CH2]C=CN; 3.539
C-H: CC(=O)N[CH]C=CN + [H]; 3.623
C-C: [CH3] + NC=CCN[C]=O; 3.875
N-H: CC(=O)NCC=C[NH] + [H]; 3.899
C-H: [CH2]C(=O)NCC=CN + [H]; 4.272
C-N: C[C]=O + [NH]CC=CN; 4.287
C-C: [CH2]NC(C)=O + [CH]=CN; 4.299
C-N: [CH]=CCNC(C)=O + [NH2]; 4.586
N-H: CC(=O)[N]CC=CN + [H]; 4.596
C-H: CC(=O)NCC=[C]N + [H]; 4.616
C-H: CC(=O)NC[C]=CN + [H]; 4.876

### N#CC(N)(CBr)c1ccccc1

C-C: N#C[C](N)c1ccccc1 + [CH2]Br; 2.826
C-N: N#C[C](CBr)c1ccccc1 + [NH2]; 2.962
C-Br: [CH2]C(N)(C#N)c1ccccc1 + [Br]; 3.115
C-C: N#C[C](N)CBr + [c]1ccccc1; 3.658
C-C: [C]#N + N[C](CBr)c1ccccc1; 4.185
C-H: N#CC(N)([CH]Br)c1ccccc1 + [H]; 4.387
N-H: N#CC([NH])(CBr)c1ccccc1 + [H]; 4.534
C-H: N#CC(N)(CBr)c1c[c]ccc1 + [H]; 4.894
C-H: N#CC(N)(CBr)c1cc[c]cc1 + [H]; 4.906
C-H: N#CC(N)(CBr)c1[c]cccc1 + [H]; 4.922

### CC(=O)Oc1cccc2ccc(C(C)C)cc12

C-O: C[C]=O + CC(C)c1ccc2cccc([O])c2c1; 3.020
C-C: C[CH]c1ccc2cccc(OC(C)=O)c2c1 + [CH3]; 3.276
C-H: C[C](C)c1ccc2cccc(OC(C)=O)c2c1 + [H]; 3.731
C-C: [CH3] + CC(C)c1ccc2cccc(O[C]=O)c2c1; 4.053
C-H: [CH2]C(=O)Oc1cccc2ccc(C(C)C)cc12 + [H]; 4.289
C-O: CC([O])=O + CC(C)c1ccc2ccc[c]c2c1; 4.345
C-C: CC(=O)Oc1cccc2cc[c]cc12 + C[CH]C; 4.403
C-H: [CH2]C(C)c1ccc2cccc(OC(C)=O)c2c1 + [H]; 4.403
C-H: CC(=O)Oc1cccc2c[c]c(C(C)C)cc12 + [H]; 4.861
C-H: CC(=O)Oc1cccc2ccc(C(C)C)[c]c12 + [H]; 4.896
C-H: CC(=O)Oc1cccc2[c]cc(C(C)C)cc12 + [H]; 4.898
C-H: CC(=O)Oc1c[c]cc2ccc(C(C)C)cc12 + [H]; 4.905
C-H: CC(=O)Oc1cc[c]c2ccc(C(C)C)cc12 + [H]; 4.925
C-H: CC(=O)Oc1[c]ccc2ccc(C(C)C)cc12 + [H]; 4.931

### CC(=O)NCC(=O)N(C)CO

C-C: [CH2]NC(C)=O + CN([C]=O)CO; 3.611
C-H: CC(=O)N[CH]C(=O)N(C)CO + [H]; 3.699
C-C: [CH3] + CN(CO)C(=O)CN[C]=O; 3.911
C-O: [CH2]N(C)C(=O)CNC(C)=O + [OH]; 3.998
C-N: CC(=O)NCC(=O)[N]CO + [CH3]; 4.001
C-H: CC(=O)NCC(=O)N(C)[CH]O + [H]; 4.038
C-N: C[N]C(=O)CNC(C)=O + [CH2]O; 4.066
C-H: [CH2]N(CO)C(=O)CNC(C)=O + [H]; 4.089
C-N: CC([NH])=O + [CH2]C(=O)N(C)CO; 4.118
C-N: CC(=O)NC[C]=O + C[N]CO; 4.173
C-N: C[C]=O + CN(CO)C(=O)C[NH]; 4.272
C-H: [CH2]C(=O)NCC(=O)N(C)CO + [H]; 4.277
O-H: CC(=O)NCC(=O)N(C)C[O] + [H]; 4.684
N-H: CC(=O)[N]CC(=O)N(C)CO + [H]; 4.774

### CC1CC(Br)C(=O)O1

C-Br: CC1C[CH]C(=O)O1 + [Br]; 2.727
C-C: [CH3] + O=C1O[CH]CC1Br; 3.964
C-H: CC1C[C](Br)C(=O)O1 + [H]; 4.011
C-H: C[C]1CC(Br)C(=O)O1 + [H]; 4.202
C-H: CC1[CH]C(Br)C(=O)O1 + [H]; 4.212
C-H: [CH2]C1CC(Br)C(=O)O1 + [H]; 4.473

### COc1ccc(N(C)C)nc1

C-O: [CH3] + CN(C)c1ccc([O])cn1; 2.473
C-N: C[N]c1ccc(OC)cn1 + [CH3]; 3.059
C-H: [CH2]N(C)c1ccc(OC)cn1 + [H]; 3.913
C-N: COc1cc[c]nc1 + C[N]C; 4.107
C-H: [CH2]Oc1ccc(N(C)C)nc1 + [H]; 4.216
C-O: C[O] + CN(C)c1cc[c]cn1; 4.375
C-H: COc1[c]nc(N(C)C)cc1 + [H]; 4.568
C-H: COc1c[c]c(N(C)C)nc1 + [H]; 4.802
C-H: COc1[c]cc(N(C)C)nc1 + [H]; 4.864

### C1CCC2CCSCC2CSC1

C-H: [CH]1CCCC2CCSCC2CS1 + [H]; 3.847
C-H: [CH]1SCCCCC2CCSCC12 + [H]; 3.981
C-H: [CH]1CC2CCCCSCC2CS1 + [H]; 4.023
C-H: [CH]1SCCC2CCCCSCC12 + [H]; 4.038
C-H: C1CCC2CCSC[C]2CSC1 + [H]; 4.061
C-H: [CH]1CCCSCC2CSCCC12 + [H]; 4.067
C-H: C1CC[C]2CCSCC2CSC1 + [H]; 4.081
C-H: [CH]1CCC2CCSCC2CSC1 + [H]; 4.113
C-H: [CH]1CCSCC2CSCCC2C1 + [H]; 4.138
C-H: [CH]1CSCC2CSCCCCC12 + [H]; 4.214